Conformers, calculated (isolated molecules, atoms numbered as in the SMILES, hydrogens last, from a machine-learned potential, ±0.4 kJ/mol):

C#C[C@H]1C[C@H]2[C@H](/C=C\c3nnon3)CC[C@@]2(CN)S[C@H]1C#C

conformer: shape | relative energy (kJ/mol)
- 1: C5-C6-C7-C8 142°; C7-C8-C9-N10 -152°; C15-C16-C17-N18 60°; C16-C17-N18-H37 54°; C2 on C3 axial; C6 on C5 axial; C15 on C16 equatorial; C17 on C16 axial; C21 on C20 equatorial | 0.00
- 2: C5-C6-C7-C8 139°; C7-C8-C9-N10 26°; C15-C16-C17-N18 57°; C16-C17-N18-H37 61°; C2 on C3 axial; C6 on C5 axial; C15 on C16 equatorial; C17 on C16 axial; C21 on C20 equatorial | 0.77
- 3: C5-C6-C7-C8 140°; C7-C8-C9-N10 26°; C15-C16-C17-N18 -64°; C16-C17-N18-H37 156°; C2 on C3 axial; C6 on C5 axial; C15 on C16 equatorial; C17 on C16 axial; C21 on C20 equatorial | 3.59
- 4: C5-C6-C7-C8 112°; C7-C8-C9-N10 -11°; C15-C16-C17-N18 -166°; C16-C17-N18-H37 177°; C2 on C3 equatorial; C6 on C5 equatorial; C15 on C16 axial; C17 on C16 equatorial; C21 on C20 axial | 9.81
- 5: C5-C6-C7-C8 149°; C7-C8-C9-N10 -167°; C15-C16-C17-N18 -171°; C16-C17-N18-H37 -53°; C2 on C3 equatorial; C6 on C5 equatorial; C15 on C16 axial; C17 on C16 equatorial; C21 on C20 axial | 11.60

C#C[C@H]1C[C@H]2[C@@H](CN[C@@H]3C[C@H](OCC)CCO3)[C@H]2N1C(F)F

- 1: C5-C6-C7-N8 169°; C6-C7-N8-C9 84°; C7-N8-C9-C10 -177°; C10-C11-O12-C13 168°; C11-O12-C13-C14 -174°; N8 on C9 equatorial; O12 on C11 equatorial | 0.00
- 2: C5-C6-C7-N8 171°; C6-C7-N8-C9 -76°; C7-N8-C9-C10 -69°; C10-C11-O12-C13 -56°; C11-O12-C13-C14 -172°; N8 on C9 equatorial; O12 on C11 equatorial | 13.12
- 3: C5-C6-C7-N8 135°; C6-C7-N8-C9 57°; C7-N8-C9-C10 -168°; C10-C11-O12-C13 171°; C11-O12-C13-C14 -175° | 13.91
- 4: C5-C6-C7-N8 165°; C6-C7-N8-C9 -77°; C7-N8-C9-C10 -72°; C10-C11-O12-C13 163°; C11-O12-C13-C14 -176°; N8 on C9 equatorial; O12 on C11 equatorial | 17.36
- 5: C5-C6-C7-N8 -69°; C6-C7-N8-C9 178°; C7-N8-C9-C10 -81°; C10-C11-O12-C13 71°; C11-O12-C13-C14 177°; N8 on C9 equatorial; O12 on C11 equatorial | 19.01

C#C[C@H]1C[C@H]2[C@@H](NO)NC[C@H](CC)[C@@H]2O1

- 1: C5-C6-N7-O8 178°; C6-N7-O8-H23 125°; C10-C11-C12-C13 61° | 0.00
- 2: C5-C6-N7-O8 71°; C6-N7-O8-H23 40°; C10-C11-C12-C13 60°; hydrogen bond O8-H···N9 2.11 Å | 1.88
- 3: C5-C6-N7-O8 72°; C6-N7-O8-H23 -109°; C10-C11-C12-C13 160°; hydrogen bond N9-H···O8 2.23 Å | 2.33
- 4: C5-C6-N7-O8 -66°; C6-N7-O8-H23 -123°; C10-C11-C12-C13 157° | 5.38
- 5: C5-C6-N7-O8 71°; C6-N7-O8-H23 40°; C10-C11-C12-C13 -65°; hydrogen bond O8-H···N9 2.10 Å | 7.96

C#C[C@H]1C[C@@H]2[C@H](NO)NC[C@H](CC)[C@H]2O1

- 1: C5-C6-N7-O8 -176°; C6-N7-O8-H23 -124°; C10-C11-C12-C13 66°; C4 on C5 equatorial; N7 on C6 axial; C12 on C11 equatorial; O15 on C14 equatorial | 0.00
- 2: C5-C6-N7-O8 70°; C6-N7-O8-H23 122°; C10-C11-C12-C13 64°; C4 on C5 equatorial; N7 on C6 axial; C12 on C11 equatorial; O15 on C14 equatorial | 9.46
- 3: C5-C6-N7-O8 88°; C6-N7-O8-H23 -131°; C10-C11-C12-C13 166°; C4 on C5 equatorial; N7 on C6 axial; C12 on C11 equatorial; O15 on C14 equatorial | 10.21
- 4: C5-C6-N7-O8 71°; C6-N7-O8-H23 123°; C10-C11-C12-C13 -66°; C4 on C5 equatorial; N7 on C6 axial; C12 on C11 equatorial; O15 on C14 equatorial | 12.87